## Calculated electron affinities of radicals (isolated molecules, 298.15 K, ±0.6 kcal/mol)

radical,anion,electron affinity (kcal/mol)
C=CCOC(=O)[N]CCc1ccccc1,C=CCOC(=O)[N-]CCc1ccccc1,64.9